Bond dissociation enthalpy by substituent (calculated, gas phase, 298.15 K, from a machine-learned potential, ±1.8 kJ/mol)

substituent: molecule, product, bond dissociation enthalpy (kJ/mol)
- ethynyl: C#CCC(=O)CN, C#CCC(=O)[CH]N + [H], 313.0
- phenyl: NCC(=O)Cc1ccccc1, N[CH]C(=O)Cc1ccccc1 + [H], 320.3
- fluoro: NCC(=O)CF, N[CH]C(=O)CF + [H], 312.0
- ethyl: CCCC(=O)CN, CCCC(=O)[CH]N + [H], 320.3
- bromo: NCC(=O)CBr, N[CH]C(=O)CBr + [H], 314.8
- acetamido: CC(=O)NCC(=O)CN, CC(=O)NCC(=O)[CH]N + [H], 316.9
- dimethylamino: CN(C)CC(=O)CN, CN(C)CC(=O)[CH]N + [H], 315.7
- chloro: NCC(=O)CCl, N[CH]C(=O)CCl + [H], 308.6
- aminomethyl: NCCC(=O)CN, N[CH]C(=O)CCN + [H], 323.4
- acetyl: CC(=O)CC(=O)CN, CC(=O)CC(=O)[CH]N + [H], 315.6
- propynyl: CC#CCC(=O)CN, CC#CCC(=O)[CH]N + [H], 315.2
- formyl: NCC(=O)CC=O, N[CH]C(=O)CC=O + [H], 319.1
- tert-butyl: CC(C)(C)CC(=O)CN, CC(C)(C)CC(=O)[CH]N + [H], 317.8
- acetoxy: CC(=O)OCC(=O)CN, CC(=O)OCC(=O)[CH]N + [H], 318.3
- vinyl: C=CCC(=O)CN, C=CCC(=O)[CH]N + [H], 318.9
- amino: NCC(=O)CN, N[CH]C(=O)CN + [H], 320.5
- carboxy: NCC(=O)CC(=O)O, N[CH]C(=O)CC(=O)O + [H], 308.1
- cyano: N#CCC(=O)CN, N#CCC(=O)[CH]N + [H], 307.7
- methyl: CCC(=O)CN, CCC(=O)[CH]N + [H], 321.9
- benzyl: NCC(=O)CCc1ccccc1, N[CH]C(=O)CCc1ccccc1 + [H], 323.2